Calculated proton affinities (gas phase, 298.15 K, from a machine-learned potential, ±0.5 kcal/mol)

**CNC1CC(C(=O)OC)NC1N**

| ion formed | atom | proton affinity (kcal/mol) |
| --- | --- | --- |
| C[NH2+]C1CC(C(=O)OC)NC1N | N | 243.7 |
| CNC1CC(C(=O)OC)NC1[NH3+] | N | 237.0 |
| CNC1CC(C(=O)OC)[NH2+]C1N | N | 234.1 |

**C[Si](C)(C)OC=CS**

| ion formed | atom | proton affinity (kcal/mol) |
| --- | --- | --- |
| C[Si](C)(C)OC=C[SH2+] | S | 197.5 |
| C[Si](C)(C)[OH+]C=CS | O | 197.1 |